Heats of reaction (computed, gas phase, 298.15 K, ±3 kJ/mol)

reaction	ΔH (kJ/mol)	ΔG (kJ/mol)	log10 K
NCc1cc(S)on1 + ClCl (chlorine) ⇌ NCc1noc(S)c1Cl + Cl (hydrogen chloride)	-108	-103	18.1
NCc1cc(S)on1 + O[N+](=O)[O-] (nitric acid) ⇌ NCc1noc(S)c1[N+](=O)[O-] + O (water)	-118	-105	18.4
NCc1cc(S)on1 + ClCl (chlorine) ⇌ NC(Cl)c1cc(S)on1 + Cl (hydrogen chloride)	-133	-130	22.8
C#CC(N)C(=O)NCC=C + C (methane) ⇌ C#CC (propyne) + C=CCNC(=O)CN	2	-4	0.6
C#CC(N)C(=O)NCC=C + [H][H] (hydrogen) ⇌ C#CC(N)C(=O)NCCC	-131	-95	16.6
C#CC(N)C(=O)NCC=C + O (water) ⇌ C#CC(N)C(=O)NCC(C)O	-63	-12	2.0
C#CC(N)C(=O)NCC=C + C=CC=C (1,3-butadiene) ⇌ C#CC(N)C(=O)NCC1CC=CCC1	-170	-105	18.4
COCC(=O)NCBr + C (methane) ⇌ CCOC + O=CNCBr	42	34	-5.9
COCC(=O)NCBr + N (ammonia) ⇌ COCC(=O)NCN + Br (hydrogen bromide)	7	9	-1.6
COCC(=O)NCBr + ClCl (chlorine) ⇌ O=C(COCCl)NCBr + Cl (hydrogen chloride)	-128	-124	21.7
COCC(=O)NCBr + Cl (hydrogen chloride) ⇌ COCC(=O)NCCl + Br (hydrogen bromide)	9	8	-1.5
COC(=O)NC(=O)O + O (water) ⇌ COC(=O)O + NC(=O)O	7	-1	0.2
COC(=O)NC(=O)O + CO (methanol) ⇌ COC(=O)NC(=O)OC + O (water)	1	3	-0.5
COC(=O)NC(=O)O + CN (methylamine) ⇌ CNC(=O)NC(=O)OC + O (water)	-37	-36	6.4
COC(=O)NC(=O)O + O (water) ⇌ CO (methanol) + O=C(O)NC(=O)O	22	18	-3.1